**Computed conformers of COCC(=O)O/N=C/C(F)(F)F (gas phase, atoms numbered as in the SMILES, hydrogens last, machine-learned potential, ±0.4 kJ/mol)**

conformer: shape | energy above the lowest (kJ/mol)
1: C1-O2-C3-C4 -76°; O2-C3-C4-O5 2°; C3-C4-O6-N7 0°; C4-O6-N7-C8 179°; N7-C8-C9-F10 120° | 0.0
2: C1-O2-C3-C4 74°; O2-C3-C4-O5 -3°; C3-C4-O6-N7 178°; C4-O6-N7-C8 177°; N7-C8-C9-F10 -1° | 1.5
3: C1-O2-C3-C4 -70°; O2-C3-C4-O5 154°; C3-C4-O6-N7 179°; C4-O6-N7-C8 173°; N7-C8-C9-F10 121° | 4.4
4: C1-O2-C3-C4 180°; O2-C3-C4-O5 0°; C3-C4-O6-N7 0°; C4-O6-N7-C8 -180°; N7-C8-C9-F10 121° | 5.7
5: C1-O2-C3-C4 -179°; O2-C3-C4-O5 -180°; C3-C4-O6-N7 180°; C4-O6-N7-C8 -180°; N7-C8-C9-F10 -1° | 7.4

18
COCC(=O)O/N=C/C(F)(F)F conformer 1, 0.0 kJ/mol
C -2.36 -1.88 -1.66
O -1.83 -0.60 -1.97
C -0.82 -0.20 -1.10
C -1.40 0.27 0.23
O -2.55 0.27 0.54
O -0.50 0.75 1.17
N 0.82 0.71 0.72
C 1.59 1.18 1.61
C 3.07 1.22 1.33
F 3.51 2.48 1.37
F 3.73 0.53 2.27
F 3.38 0.71 0.15
H -1.57 -2.64 -1.67
H -2.85 -1.87 -0.68
H -3.09 -2.11 -2.42
H -0.09 -0.99 -0.91
H -0.29 0.63 -1.55
H 1.25 1.56 2.57

18
COCC(=O)O/N=C/C(F)(F)F conformer 2, 1.5 kJ/mol
C -0.06 -2.95 2.13
O 1.04 -2.67 1.29
C 0.69 -1.90 0.18
C 0.44 -0.45 0.53
O 0.46 0.06 1.60
O 0.19 0.22 -0.66
N -0.09 1.57 -0.47
C -0.25 2.12 -1.60
C -0.57 3.59 -1.63
F -0.67 4.13 -0.43
F -1.72 3.78 -2.28
F 0.38 4.25 -2.31
H -0.45 -2.04 2.59
H -0.86 -3.45 1.57
H 0.30 -3.62 2.91
H -0.20 -2.29 -0.33
H 1.52 -1.94 -0.53
H -0.16 1.61 -2.55

18
COCC(=O)O/N=C/C(F)(F)F conformer 3, 4.4 kJ/mol
C 2.63 1.11 0.05
O 1.67 1.76 0.86
C 1.20 0.93 1.88
C 0.31 -0.21 1.43
O 0.17 -1.24 2.02
O -0.36 0.13 0.28
N -1.17 -0.91 -0.19
C -1.85 -0.47 -1.17
C -2.79 -1.42 -1.86
F -4.03 -0.95 -1.80
F -2.46 -1.52 -3.15
F -2.78 -2.64 -1.34
H 3.47 0.76 0.65
H 2.19 0.25 -0.47
H 2.97 1.83 -0.68
H 2.02 0.48 2.46
H 0.61 1.55 2.56
H -1.81 0.54 -1.54

18
COCC(=O)O/N=C/C(F)(F)F conformer 4, 5.7 kJ/mol
C 1.96 -2.42 -1.51
O 0.77 -1.78 -1.92
C 0.34 -0.86 -0.97
C -0.92 -0.22 -1.49
O -1.46 -0.45 -2.52
O -1.51 0.73 -0.67
N -0.81 0.94 0.52
C -1.40 1.82 1.22
C -0.80 2.19 2.55
F -0.52 3.49 2.57
F 0.30 1.51 2.82
F -1.69 1.95 3.52
H 1.81 -2.96 -0.57
H 2.23 -3.13 -2.29
H 2.77 -1.70 -1.38
H 0.14 -1.33 -0.00
H 1.09 -0.08 -0.79
H -2.31 2.32 0.91